**Bonds broken and formed, calculated (gas phase, 298.15 K, bond dissociation enthalpies in kcal/mol, ±0.5 kcal/mol)**

C=CC=CO[Si](C)(C)C + C (methane) -> CO[Si](C)(C)C + C=CC=C (1,3-butadiene)
Broken: O-C in C=CC=CO[Si](C)(C)C 111.6, C-H in C (methane) 104.7
Formed: O-C in CO[Si](C)(C)C 93.4, C-H in C=CC=C (1,3-butadiene) 111.8
ΔH = 216.3 - 205.2 = 11.1 kcal/mol

CC(=O)NC=CO[Si](C)(C)C + O (water) -> CO (methanol) + C[Si](C)(C)OC=CNC=O
Broken: C-C in CC(=O)NC=CO[Si](C)(C)C 89.1, O-H in O (water) 118.6
Formed: C-O in CO (methanol) 91.8, C-H in C[Si](C)(C)OC=CNC=O 94.9
ΔH = 207.7 - 186.7 = 21.0 kcal/mol